Calculated positions (Å), relaxed molecules. Atoms in no particular order

{"atoms": ["H", "N", "H", "C", "H", "H", "O", "F", "C", "F", "F", "N", "C", "C", "H", "C", "C", "C", "H", "H"],
 "positions": [[-2.845, -1.031, -1.587], [0.821, -0.436, -0.801], [0.44, 1.249, 3.799], [0.427, 0.762, 1.237], [0.416, 2.776, 2.888], [1.08, 0.083, 1.797], [-0.639, 1.212, 2.031], [2.571, -1.036, -2.695], [-0.105, 0.036, 0.041], [1.013, -1.572, -4.074], [1.603, -2.952, -2.53], [-0.902, -1.324, -2.192], [-1.809, -0.845, -1.339], [-0.175, 1.9, 3.172], [-2.197, 0.242, 0.492], [1.403, -1.658, -2.807], [0.361, -1.08, -1.863], [-1.46, -0.146, -0.193], [-1.047, 2.221, 3.732], [1.046, 1.598, 0.892]]}

Bonds of each atom but hydrogen, with their lengths:
N2: C9 1.338, C17 1.324
C4: H6 1.096, O7 1.403, C9 1.497, H20 1.096
O7: C4 1.403, C14 1.411
F8: C16 1.328
C9: N2 1.338, C4 1.497, C18 1.387
F10: C16 1.328
F11: C16 1.338
N12: C13 1.334, C17 1.328
C13: H1 1.081, N12 1.334, C18 1.387
C14: H3 1.093, H5 1.094, O7 1.411, H19 1.085
C16: F8 1.328, F10 1.328, F11 1.338, C17 1.520
C17: N2 1.324, N12 1.328, C16 1.520
C18: C9 1.387, C13 1.387, H15 1.078

Aromatic bonds: N2:C9, N2:C17, C9:C18, N12:C13, N12:C17, C13:C18

SMILES: COCc1ccnc(C(F)(F)F)n1

Atoms in the order of the SMILES: C14, O7, C4, C9, C18, C13, N12, C17, C16, F8, F11, F10, N2

---

{"atoms": ["S", "C", "H", "C", "O", "H", "C", "N", "C", "H", "H", "H", "C", "O"],
 "positions": [[1.35, 0.627, -0.64], [2.325, -0.574, 0.091], [1.998, -2.445, 1.113], [0.182, -1.382, 0.418], [-1.84, 1.379, 0.3], [-0.587, -2.059, 0.756], [1.574, -1.589, 0.612], [-1.473, 2.63, -0.265], [-1.436, 0.327, -0.595], [3.396, -0.47, 0.094], [-2.188, -0.451, -0.488], [-1.466, 0.716, -1.612], [-0.095, -0.219, -0.248], [-1.738, 3.51, 0.46]]}

Bonds of each atom but hydrogen, with their lengths:
S1: C2 1.711, C13 1.720
C2: S1 1.711, C7 1.366, H10 1.076
C4: H6 1.079, C7 1.421, C13 1.369
O5: N8 1.421, C9 1.439
C7: C2 1.366, H3 1.079, C4 1.421
N8: O5 1.421, O14 1.171
C9: O5 1.439, H11 1.087, H12 1.089, C13 1.489
C13: S1 1.720, C4 1.369, C9 1.489
O14: N8 1.171

Double bond: N8=O14
Aromatic bonds: S1:C2, S1:C13, C2:C7, C4:C7, C4:C13

SMILES: O=NOCc1cccs1

Atoms in the order of the SMILES: O14, N8, O5, C9, C13, C4, C7, C2, S1

---

{"atoms": ["H", "C", "C", "H", "H", "H", "H", "C", "H", "O", "N", "H", "H", "H", "C", "H", "N", "C", "O", "C", "H", "C", "C", "H", "C", "H", "N", "C"],
 "positions": [[0.199, -3.065, 1.568], [-1.8, 2.567, 0.669], [-0.247, -0.436, -0.994], [2.174, -3.295, -1.525], [-0.657, -4.235, 0.547], [1.656, 1.456, -0.678], [-2.493, 0.665, -0.022], [0.557, 3.02, 0.305], [1.388, 3.7, 0.4], [0.129, 5.439, 1.445], [-0.852, 4.713, 1.394], [-1.153, -0.881, -1.387], [-2.755, 2.901, 1.043], [1.322, -4.655, -0.783], [-0.394, 0.913, -0.4], [0.785, -1.356, -2.488], [1.003, -0.721, -1.726], [0.738, -1.415, -0.476], [-1.959, 5.008, 1.825], [-0.37, -3.188, 0.636], [-1.272, -2.582, 0.699], [-0.693, 3.394, 0.774], [1.603, -3.612, -0.654], [1.386, -1.099, 0.344], [0.701, 1.771, -0.285], [2.247, -3.531, 0.233], [0.399, -2.8, -0.537], [-1.64, 1.323, 0.075]]}

Bonds of each atom but hydrogen, with their lengths:
C2: H13 1.079, C22 1.386, C28 1.388
C3: H12 1.083, C15 1.481, N17 1.476, C18 1.482
C8: H9 1.078, C22 1.386, C25 1.389
O10: N11 1.221
N11: O10 1.221, O19 1.224, C22 1.466
C15: C3 1.481, C25 1.396, C28 1.395
N17: C3 1.476, H16 1.016, C18 1.454
C18: C3 1.482, N17 1.454, H24 1.092, N27 1.427
O19: N11 1.224
C20: H1 1.099, H5 1.089, H21 1.088, N27 1.455
C22: C2 1.386, C8 1.386, N11 1.466
C23: H4 1.089, H14 1.088, H26 1.099, N27 1.457
C25: H6 1.080, C8 1.389, C15 1.396
N27: C18 1.427, C20 1.455, C23 1.457
C28: C2 1.388, H7 1.082, C15 1.395

Double bond: O10=N11
Aromatic bonds: C2:C22, C2:C28, C8:C22, C8:C25, C15:C25, C15:C28

SMILES: CN(C)[C@H]1N[C@@H]1c1ccc([N+](=O)[O-])cc1

Atoms in the order of the SMILES: C20, N27, C23, C18, N17, C3, C15, C28, C2, C22, N11, O10, O19, C8, C25